Deprotonation enthalpies, computed (gas phase, 298.15 K, ±0.5 kcal/mol)

**NCC1CC(C(=O)O)CO1**

ion formed,atom,deprotonation enthalpy (kcal/mol)
NCC1CC(C(=O)[O-])CO1,O,338.9
NCC1C[C-](C(=O)O)CO1,C,364.0

**CSCC(=O)OCC(C)C**

ion formed,atom,deprotonation enthalpy (kcal/mol)
CS[CH-]C(=O)OCC(C)C,C,359.3

**OCc1cnccc1C1CC1**

ion formed,atom,deprotonation enthalpy (kcal/mol)
[O-]Cc1cnccc1C1CC1,O,365.4

**Cc1ncccc1C(=O)O**

ion formed,atom,deprotonation enthalpy (kcal/mol)
Cc1ncccc1C(=O)[O-],O,336.4